# Enthalpies of isomers of C7H5N3O2, computed (gas phase, 298.15 K, ±0.5 kcal/mol)

isomer,enthalpy above the lowest of these (kcal/mol)
COC(=O)c1nccc(C#N)n1,0.0
C#Cc1cc(O)nc(C(N)=O)n1,4.1
O=[N+]([O-])c1cccc2[nH]cnc12,41.2